**Computed bond lengths and angles (isolated molecules, atoms numbered as in the SMILES, hydrogens last)**

O=CC[C@@H](CF)C(=O)O

| bond | length (Å) |
| --- | --- |
| O1=C2 | 1.208 |
| C2-C3 | 1.500 |
| C3-C4 | 1.518 |
| C4-C5 | 1.517 |
| C5-F6 | 1.391 |
| C4-C7 | 1.512 |
| C7=O8 | 1.202 |
| C7-O9 | 1.347 |

| angle | value (degrees) |
| --- | --- |
| O1-C2-C3 | 124.4 |
| C2-C3-C4 | 113.2 |
| C3-C4-C5 | 112.3 |
| C3-C4-C7 | 110.7 |
| C5-C4-C7 | 111.0 |
| C4-C5-F6 | 109.0 |
| C4-C7-O8 | 125.6 |
| C4-C7-O9 | 111.7 |
| O8-C7-O9 | 122.7 |

O=CC[C@@H](CF)CC(F)(F)F

| bond | length (Å) |
| --- | --- |
| O1=C2 | 1.208 |
| C2-C3 | 1.503 |
| C3-C4 | 1.525 |
| C4-C5 | 1.516 |
| C5-F6 | 1.394 |
| C4-C7 | 1.529 |
| C7-C8 | 1.505 |
| C8-F9 | 1.342 |
| C8-F10 | 1.339 |
| C8-F11 | 1.338 |

| angle | value (degrees) |
| --- | --- |
| O1-C2-C3 | 124.6 |
| C2-C3-C4 | 114.0 |
| C3-C4-C5 | 110.7 |
| C3-C4-C7 | 113.0 |
| C5-C4-C7 | 108.8 |
| C4-C5-F6 | 109.5 |
| C4-C7-C8 | 115.1 |
| C7-C8-F9 | 113.1 |
| C7-C8-F10 | 112.0 |
| C7-C8-F11 | 110.7 |
| F9-C8-F10 | 106.8 |
| F9-C8-F11 | 106.7 |
| F10-C8-F11 | 107.2 |